Effects of one substituent (computed, isolated molecules, 298.15 K, from a machine-learned potential, ±0.5 kcal/mol)

Bond dissociation enthalpy:

| substituent | molecule | product | bond dissociation enthalpy (kcal/mol) |
| --- | --- | --- | --- |
| acetyl | COCNC(=O)NCC(C)=O | COCNC(=O)[N]CC(C)=O + [H] | 104.1 |
| acetoxy | COCNC(=O)NCOC(C)=O | COCNC(=O)[N]COC(C)=O + [H] | 106.7 |
| dimethylamino | COCNC(=O)NCN(C)C | COCNC(=O)[N]CN(C)C + [H] | 105.0 |
| isopropyl | COCNC(=O)NCC(C)C | COCNC(=O)[N]CC(C)C + [H] | 102.5 |
| methoxycarbonyl | COCNC(=O)NCC(=O)OC | COCNC(=O)[N]CC(=O)OC + [H] | 104.3 |
| acetamido | COCNC(=O)NCNC(C)=O | COCNC(=O)[N]CNC(C)=O + [H] | 107.6 |
| bromo | COCNC(=O)NCBr | COCNC(=O)[N]CBr + [H] | 104.0 |
| aminomethyl | COCNC(=O)NCCN | COCNC(=O)[N]CCN + [H] | 105.4 |
| tert-butyl | COCNC(=O)NCC(C)(C)C | COCNC(=O)[N]CC(C)(C)C + [H] | 103.4 |
| hydroxy | COCNC(=O)NCO | COCNC(=O)[N]CO + [H] | 104.8 |
| methylsulfonyl | COCNC(=O)NCS(C)(=O)=O | COCNC(=O)[N]CS(C)(=O)=O + [H] | 108.4 |
| H | CNC(=O)NCOC | C[N]C(=O)NCOC + [H] | 102.6 |
| methylthio | COCNC(=O)NCSC | COCNC(=O)[N]CSC + [H] | 102.4 |
| cyclopropyl | COCNC(=O)NCC1CC1 | COCNC(=O)[N]CC1CC1 + [H] | 103.1 |
| methoxy | COCNC(=O)NCOC | COC[N]C(=O)NCOC + [H] | 104.8 |
| ethynyl | C#CCNC(=O)NCOC | C#CC[N]C(=O)NCOC + [H] | 103.6 |
| ethyl | CCCNC(=O)NCOC | CCC[N]C(=O)NCOC + [H] | 103.1 |
| vinyl | C=CCNC(=O)NCOC | C=CC[N]C(=O)NCOC + [H] | 103.1 |
| hydroxymethyl | COCNC(=O)NCCO | COCNC(=O)[N]CCO + [H] | 101.7 |
| carboxy | COCNC(=O)NCC(=O)O | COCNC(=O)[N]CC(=O)O + [H] | 106.9 |
| carbamoyl | COCNC(=O)NCC(N)=O | COCNC(=O)[N]CC(N)=O + [H] | 103.2 |
| phenyl | COCNC(=O)NCc1ccccc1 | COCNC(=O)[N]Cc1ccccc1 + [H] | 102.8 |
| mercapto | COCNC(=O)NCS | COCNC(=O)[N]CS + [H] | 103.1 |
| cyano | COCNC(=O)NCC#N | COCNC(=O)[N]CC#N + [H] | 104.5 |
| methyl | CCNC(=O)NCOC | CC[N]C(=O)NCOC + [H] | 103.5 |
| formyl | COCNC(=O)NCC=O | COCNC(=O)[N]CC=O + [H] | 105.1 |
| fluoro | COCNC(=O)NCF | COCNC(=O)[N]CF + [H] | 105.9 |
| chloro | COCNC(=O)NCCl | COCNC(=O)[N]CCl + [H] | 105.5 |
| trifluoromethyl | COCNC(=O)NCC(F)(F)F | COCNC(=O)[N]CC(F)(F)F + [H] | 104.6 |
| nitro | COCNC(=O)NC[N+](=O)[O-] | COCNC(=O)[N]C[N+](=O)[O-] + [H] | 110.4 |
| amino | COCNC(=O)NCN | COCNC(=O)[N]CN + [H] | 104.7 |
| benzyl | COCNC(=O)NCCc1ccccc1 | COCNC(=O)[N]CCc1ccccc1 + [H] | 103.5 |

Proton affinity:

| substituent | molecule | product | proton affinity (kcal/mol) |
| --- | --- | --- | --- |
| chloro | ClC1CN(Cl)CCO1 | ClC1CN(Cl)CC[OH+]1 | 181.7 |
| methoxy | COC1CN(Cl)CCO1 | COC1CN(Cl)CC[OH+]1 | 192.0 |
| cyano | N#CC1CN(Cl)CCO1 | N#CC1CN(Cl)CC[OH+]1 | 177.1 |
| benzyl | ClN1CCOC(Cc2ccccc2)C1 | ClN1CC[OH+]C(Cc2ccccc2)C1 | 198.8 |
| bromo | ClN1CCOC(Br)C1 | ClN1CC[OH+]C(Br)C1 | 184.7 |
| ethynyl | C#CC1CN(Cl)CCO1 | C#CC1CN(Cl)CC[OH+]1 | 189.5 |
| methylsulfonyl | CS(=O)(=O)C1CN(Cl)CCO1 | CS(=O)(=O)C1CN(Cl)CC[OH+]1 | 187.3 |
| vinyl | C=CC1CN(Cl)CCO1 | C=CC1CN(Cl)CC[OH+]1 | 193.6 |
| fluoro | FC1CN(Cl)CCO1 | FC1CN(Cl)CC[OH+]1 | 179.3 |
| mercapto | SC1CN(Cl)CCO1 | SC1CN(Cl)CC[OH+]1 | 191.6 |
| nitro | O=[N+]([O-])C1CN(Cl)CCO1 | O=[N+]([O-])C1CN(Cl)CC[OH+]1 | 181.1 |
| formyl | O=CC1CN(Cl)CCO1 | O=CC1CN(Cl)CC[OH+]1 | 189.4 |
| acetoxy | CC(=O)OC1CN(Cl)CCO1 | CC(=O)OC1CN(Cl)CC[OH+]1 | 198.3 |
| methyl | CC1CN(Cl)CCO1 | CC1CN(Cl)CC[OH+]1 | 191.8 |
| hydroxy | OC1CN(Cl)CCO1 | OC1CN(Cl)CC[OH+]1 | 191.6 |
| methoxycarbonyl | COC(=O)C1CN(Cl)CCO1 | COC(=O)C1CN(Cl)CC[OH+]1 | 195.6 |
| acetyl | CC(=O)C1CN(Cl)CCO1 | CC(=O)C1CN(Cl)CC[OH+]1 | 195.4 |
| tert-butyl | CC(C)(C)C1CN(Cl)CCO1 | CC(C)(C)C1CN(Cl)CC[OH+]1 | 195.6 |
| H | ClN1CCOCC1 | ClN1CC[OH+]CC1 | 188.2 |
| ethyl | CCC1CN(Cl)CCO1 | CCC1CN(Cl)CC[OH+]1 | 193.5 |
| methylthio | CSC1CN(Cl)CCO1 | CSC1CN(Cl)CC[OH+]1 | 190.8 |
| phenyl | ClN1CCOC(c2ccccc2)C1 | ClN1CC[OH+]C(c2ccccc2)C1 | 197.5 |
| carboxy | O=C(O)C1CN(Cl)CCO1 | O=C(O)C1CN(Cl)CC[OH+]1 | 191.0 |
| trifluoromethyl | FC(F)(F)C1CN(Cl)CCO1 | FC(F)(F)C1CN(Cl)CC[OH+]1 | 180.2 |
| cyclopropyl | ClN1CCOC(C2CC2)C1 | ClN1CC[OH+]C(C2CC2)C1 | 196.5 |
| isopropyl | CC(C)C1CN(Cl)CCO1 | CC(C)C1CN(Cl)CC[OH+]1 | 194.7 |
| hydroxymethyl | OCC1CN(Cl)CCO1 | OCC1CN(Cl)CC[OH+]1 | 196.5 |

Reduction of the peroxide with hydrogen with [H][H]:

| substituent | molecule | product | reaction enthalpy (kcal/mol) |
| --- | --- | --- | --- |
| 2-furyl | COOC(=O)Cc1ccco1 | CO + O=C(O)Cc1ccco1 | -73.6 |
| isopropyl | COOC(=O)CC(C)C | CC(C)CC(=O)O + CO | -73.3 |
| acetoxy | COOC(=O)COC(C)=O | CC(=O)OCC(=O)O + CO | -73.8 |
| H | COOC(C)=O | CC(=O)O + CO | -73.8 |
| 2-hydroxyethyl | COOC(=O)CCCO | CO + O=C(O)CCCO | -73.2 |
| acetyl | COOC(=O)CC(C)=O | CC(=O)CC(=O)O + CO | -73.5 |
| isopropenyl | C=C(C)CC(=O)OOC | C=C(C)CC(=O)O + CO | -73.5 |
| 4-methylphenyl | COOC(=O)Cc1ccc(C)cc1 | CO + Cc1ccc(CC(=O)O)cc1 | -72.9 |
| vinyl | C=CCC(=O)OOC | C=CCC(=O)O + CO | -73.5 |
| difluoromethyl | COOC(=O)CC(F)F | CO + O=C(O)CC(F)F | -73.6 |
| dimethylamino | COOC(=O)CN(C)C | CN(C)CC(=O)O + CO | -75.0 |
| 2-thienyl | COOC(=O)Cc1cccs1 | CO + O=C(O)Cc1cccs1 | -73.2 |
| phenoxy | COOC(=O)COc1ccccc1 | CO + O=C(O)COc1ccccc1 | -73.5 |
| amino | COOC(=O)CN | CO + NCC(=O)O | -74.0 |
| trifluoromethoxy | COOC(=O)COC(F)(F)F | CO + O=C(O)COC(F)(F)F | -74.3 |
| propynyl | CC#CCC(=O)OOC | CC#CCC(=O)O + CO | -74.0 |
| methylthio | COOC(=O)CSC | CO + CSCC(=O)O | -73.1 |
| trifluoromethyl | COOC(=O)CC(F)(F)F | CO + O=C(O)CC(F)(F)F | -73.9 |
| 4-pyridyl | COOC(=O)Cc1ccncc1 | CO + O=C(O)Cc1ccncc1 | -73.0 |
| nitro | COOC(=O)C[N+](=O)[O-] | CO + O=C(O)C[N+](=O)[O-] | -74.1 |
| propargyl | C#CCCC(=O)OOC | C#CCCC(=O)O + CO | -73.9 |
| methylsulfinyl | COOC(=O)CS(C)=O | CO + CS(=O)CC(=O)O | -75.3 |
| mercapto | COOC(=O)CS | CO + O=C(O)CS | -73.2 |
| hydroxymethyl | COOC(=O)CCO | CO + O=C(O)CCO | -73.8 |
| 4-aminophenyl | COOC(=O)Cc1ccc(N)cc1 | CO + Nc1ccc(CC(=O)O)cc1 | -72.9 |
| 4-(trifluoromethyl)phenyl | COOC(=O)Cc1ccc(C(F)(F)F)cc1 | CO + O=C(O)Cc1ccc(C(F)(F)F)cc1 | -73.1 |
| chloromethyl | COOC(=O)CCCl | CO + O=C(O)CCCl | -73.5 |
| fluoro | COOC(=O)CF | CO + O=C(O)CF | -74.6 |
| ethyl | CCCC(=O)OOC | CCCC(=O)O + CO | -73.5 |
| 4-cyanophenyl | COOC(=O)Cc1ccc(C#N)cc1 | CO + N#Cc1ccc(CC(=O)O)cc1 | -73.1 |
| 2-oxopropyl | COOC(=O)CCC(C)=O | CC(=O)CCC(=O)O + CO | -73.1 |
| methoxy | COCC(=O)OOC | CO + COCC(=O)O | -74.1 |
| tert-butyl | COOC(=O)CC(C)(C)C | CC(C)(C)CC(=O)O + CO | -73.0 |
| aminomethyl | COOC(=O)CCN | CO + NCCC(=O)O | -73.7 |
| bromo | COOC(=O)CBr | CO + O=C(O)CBr | -73.2 |
| 4-chlorophenyl | COOC(=O)Cc1ccc(Cl)cc1 | CO + O=C(O)Cc1ccc(Cl)cc1 | -73.0 |
| dihydroxyboryl | COOC(=O)CB(O)O | CO + O=C(O)CB(O)O | -75.7 |
| formyl | COOC(=O)CC=O | CO + O=CCC(=O)O | -73.6 |
| carboxy | COOC(=O)CC(=O)O | CO + O=C(O)CC(=O)O | -73.4 |
| trimethylsilyl | COOC(=O)C[Si](C)(C)C | CO + C[Si](C)(C)CC(=O)O | -73.0 |